Calculated electron affinities of radicals (gas phase, 298.15 K, from a machine-learned potential, ±0.5 kcal/mol)

{"radical": "COCCOC(=N)C[CH]C(C)=O", "anion": "COCCOC(=N)C[CH-]C(C)=O", "electron_affinity_kcal_per_mol": 48.1}
{"radical": "[CH2]C(=O)CCC(=N)OCCOC", "anion": "[CH2-]C(=O)CCC(=N)OCCOC", "electron_affinity_kcal_per_mol": 51.1}
{"radical": "COCCOC(=N)[CH]C#N", "anion": "COCCOC(=N)[CH-]C#N", "electron_affinity_kcal_per_mol": 57.2}